Reaction enthalpies from bond strengths (computed, isolated molecules, 298.15 K, bond dissociation enthalpies in kJ/mol, ±2 kJ/mol):

CCN(C)C(=O)CSC + hydrogen, [H][H] -> methane, C + CCNC(=O)CSC: ΔH -86.9 kJ/mol
  broken: C-N in CCN(C)C(=O)CSC 371.5, H-H in hydrogen, [H][H] 435.4
  formed: C-H in methane, C 438.0, N-H in CCNC(=O)CSC 455.8

CCN(C)C(=O)Cc1cccs1 + hydrogen bromide, Br -> bromomethane, CBr + CCNC(=O)Cc1cccs1: ΔH -10.5 kJ/mol
  broken: C-N in CCN(C)C(=O)Cc1cccs1 370.9, Br-H in hydrogen bromide, Br 364.7
  formed: C-Br in bromomethane, CBr 293.5, N-H in CCNC(=O)Cc1cccs1 452.6